# Computed electron affinities of radicals (gas phase, 298.15 K, from a machine-learned potential, ±0.5 kcal/mol)

radical: anion | electron affinity (kcal/mol)
N#Cc1ccccc1C([NH])=O: N#Cc1ccccc1C([NH-])=O | 78.0